# Calculated bond dissociation enthalpy by substituent (gas phase, 298.15 K, from a machine-learned potential, ±0.02 eV)

| substituent | molecule | product | bond dissociation enthalpy (eV) |
| --- | --- | --- | --- |
| formyl | COC(=O)c1cccc(C(=O)OCC=O)c1 | COC(=O)c1cccc(C([O])=O)c1 + [CH2]C=O | 3.473 |
| bromo | COC(=O)c1cccc(C(=O)OCBr)c1 | COC(=O)c1cccc(C([O])=O)c1 + [CH2]Br | 3.769 |
| acetamido | COC(=O)c1cccc(C(=O)OCNC(C)=O)c1 | COC(=O)c1cccc(C([O])=O)c1 + [CH2]NC(C)=O | 3.782 |
| nitro | COC(=O)c1cccc(C(=O)OC[N+](=O)[O-])c1 | COC(=O)c1cccc(C([O])=O)c1 + [CH2][N+](=O)[O-] | 3.795 |
| methylsulfonyl | COC(=O)c1cccc(C(=O)OCS(C)(=O)=O)c1 | COC(=O)c1cccc(C([O])=O)c1 + [CH2]S(C)(=O)=O | 3.816 |
| H | COC(=O)c1cccc(C(=O)OC)c1 | [CH3] + COC(=O)c1cccc(C([O])=O)c1 | 3.816 |
| amino | COC(=O)c1cccc(C(=O)OCN)c1 | COC(=O)c1cccc(C([O])=O)c1 + [CH2]N | 3.865 |
| hydroxy | COC(=O)c1cccc(C(=O)OCO)c1 | COC(=O)c1cccc(C([O])=O)c1 + [CH2]O | 4.050 |

| substituent | molecule | product | bond dissociation enthalpy (eV) |
| --- | --- | --- | --- |
| acetyl | CCC(C)C(C)=O | CC[CH]C(C)=O + [CH3] | 3.504 |
| dimethylamino | CCC(C)N(C)C | CC[CH]N(C)C + [CH3] | 3.508 |
| peroxycarboxy | CCC(C)C(=O)OO | CC[CH]C(=O)OO + [CH3] | 3.640 |
| nitrosooxy | CCC(C)ON=O | CC[CH]ON=O + [CH3] | 3.852 |
| methylsulfonyl | CCC(C)S(C)(=O)=O | CC[CH]S(C)(=O)=O + [CH3] | 3.906 |
| trifluoromethyl | CCC(C)C(F)(F)F | CC[CH]C(F)(F)F + [CH3] | 3.937 |
| phosphonooxy | CCC(C)OP(=O)(O)O | CC[CH]OP(=O)(O)O + [CH3] | 3.961 |
| sulfooxy | CCC(C)OS(=O)(=O)O | CC[CH]OS(=O)(=O)O + [CH3] | 4.007 |

| substituent | molecule | product | bond dissociation enthalpy (eV) |
| --- | --- | --- | --- |
| phenyl | FCC#CCc1ccccc1 | [C]#CCF + [CH2]c1ccccc1 | 4.874 |
| formyl | O=CCC#CCF | [CH2]C=O + [C]#CCF | 5.078 |
| acetyl | CC(=O)CC#CCF | [CH2]C(C)=O + [C]#CCF | 5.153 |
| methoxy | COCC#CCF | [CH2]OC + [C]#CCF | 5.214 |
| chloro | FCC#CCCl | [C]#CCF + [CH2]Cl | 5.216 |
| fluoro | FCC#CCF | [CH2]F + [C]#CCF | 5.337 |
| benzyl | FCC#CCCc1ccccc1 | [C]#CCF + [CH2]Cc1ccccc1 | 5.481 |
| isopropyl | CC(C)CC#CCF | [CH2]C(C)C + [C]#CCF | 5.489 |